Calculated bond lengths and angles (gas phase, atoms numbered as in the SMILES, hydrogens last)

C=Cc1[nH]c(CC)c2c([Si](C)(C)C)cc(OCC)cc12:

bond,length (Å)
C1=C2,1.343
C2-C3,1.438
C3:N4,1.371
N4:C5,1.363
C5-C6,1.492
C6-C7,1.530
C5:C8,1.399
C8:C9,1.441
C9-Si10,1.879
Si10-C11,1.870
Si10-C12,1.873
Si10-C13,1.873
C9:C14,1.374
C14:C15,1.430
C15-O16,1.362
O16-C17,1.418
C17-C18,1.508
C15:C19,1.365
C19:C20,1.421
C20:C3,1.393
C20:C8,1.441

angle,value (degrees)
C1-C2-C3,126.9
C2-C3-N4,124.0
C2-C3-C20,130.2
N4-C3-C20,105.8
C3-N4-C5,112.6
N4-C5-C6,118.9
N4-C5-C8,106.9
C6-C5-C8,134.1
C5-C6-C7,112.7
C5-C8-C9,133.7
C5-C8-C20,106.5
C9-C8-C20,119.8
C8-C9-Si10,127.7
C8-C9-C14,116.1

C=Cc1[nH]ccc1C(C)(C)C:

bond,length (Å)
C1=C2,1.341
C2-C3,1.448
C3:N4,1.375
N4:C5,1.362
C5:C6,1.374
C6:C7,1.423
C7-C8,1.515
C8-C9,1.533
C8-C10,1.529
C8-C11,1.533
C7:C3,1.393

angle,value (degrees)
C1-C2-C3,126.3
C2-C3-N4,121.2
C2-C3-C7,131.4
N4-C3-C7,107.3
C3-N4-C5,110.4
N4-C5-C6,107.7
C5-C6-C7,108.1
C6-C7-C8,125.6
C6-C7-C3,106.6
C8-C7-C3,127.8
C7-C8-C9,110.6
C7-C8-C10,110.0
C7-C8-C11,110.6
C9-C8-C10,107.8

C=Cc1[nH]cnc1Br:

bond,length (Å)
C1=C2,1.338
C2-C3,1.443
C3:N4,1.379
N4:C5,1.356
C5:N6,1.314
N6:C7,1.362
C7-Br8,1.864
C7:C3,1.376

angle,value (degrees)
C1-C2-C3,125.6
C2-C3-N4,125.3
C2-C3-C7,131.3
N4-C3-C7,103.4
C3-N4-C5,107.8
N4-C5-N6,112.1
C5-N6-C7,104.3
N6-C7-Br8,121.6
N6-C7-C3,112.4
Br8-C7-C3,126.1

C=Cc1[nH]nnc1F:

bond,length (Å)
C1=C2,1.337
C2-C3,1.448
C3:N4,1.358
N4:N5,1.336
N5:N6,1.311
N6:C7,1.336
C7-F8,1.319
C7:C3,1.378

angle,value (degrees)
C1-C2-C3,124.0
C2-C3-N4,124.6
C2-C3-C7,134.5
N4-C3-C7,100.9
C3-N4-N5,112.8
N4-N5-N6,107.0
N5-N6-C7,107.7
N6-C7-F8,121.4
N6-C7-C3,111.6
F8-C7-C3,127.0

C=Cc1c(C#Cc2cncnn2)cc2nnoc2c1S:

bond,length (Å)
C1=C2,1.335
C2-C3,1.472
C3:C4,1.430
C4-C5,1.427
C5#C6,1.210
C6-C7,1.424
C7:C8,1.404
C8:N9,1.318
N9:C10,1.340
C10:N11,1.329
N11:N12,1.329
C4:C13,1.392
C13:C14,1.388
C14:N15,1.389
N15:N16,1.238
N16:O17,1.486
O17:C18,1.331
C18:C19,1.394
C19-S20,1.755
C19:C3,1.398
N12:C7,1.338
C18:C14,1.383

angle,value (degrees)
C1-C2-C3,125.3
C2-C3-C4,122.1
C2-C3-C19,117.6
C4-C3-C19,120.3
C3-C4-C5,120.7
C3-C4-C13,121.8
C5-C4-C13,117.5
C4-C5-C6,176.4
C5-C6-C7,175.5
C6-C7-C8,120.6
C6-C7-N12,118.3
C8-C7-N12,121.1
C7-C8-N9,120.9
C8-N9-C10,114.5

C=Cc1c(C(=O)C=O)nnc(CS(C)(=O)=O)c1CCO:

bond,length (Å)
C1=C2,1.334
C2-C3,1.472
C3:C4,1.399
C4-C5,1.501
C5=O6,1.207
C5-C7,1.523
C7=O8,1.204
C4:N9,1.330
N9:N10,1.321
N10:C11,1.339
C11-C12,1.503
C12-S13,1.793
S13-C14,1.761
S13=O15,1.444
S13=O16,1.430
C11:C17,1.404
C17-C18,1.502
C18-C19,1.536
C19-O20,1.409
C17:C3,1.395

angle,value (degrees)
C1-C2-C3,123.2
C2-C3-C4,121.2
C2-C3-C17,122.3
C4-C3-C17,116.4
C3-C4-C5,124.5
C3-C4-N9,124.4
C5-C4-N9,111.0
C4-C5-O6,123.6
C4-C5-C7,117.2
O6-C5-C7,119.1
C5-C7-O8,121.5
C4-N9-N10,119.1
N9-N10-C11,119.9
N10-C11-C12,111.5